Geometry (calculated, gas phase, Å, at the energy minimum):

24
C9H12O3
C -0.80 0.00 2.37
H 3.17 -0.82 0.54
C 0.22 1.23 -0.21
H 3.45 -1.46 -1.17
H -2.42 1.58 -2.30
H -2.54 -0.17 -2.61
C 2.76 -1.25 -0.36
H -0.90 -1.65 3.69
O 0.08 2.16 0.56
H 0.30 -1.69 1.61
H -0.28 2.48 -1.86
C 1.34 -1.01 -0.67
H 1.03 -1.05 -1.70
H -1.09 1.03 2.19
O -0.65 0.51 -2.38
C 0.51 -0.16 0.23
C -2.02 0.60 -2.04
C 0.04 -0.66 1.40
O 1.77 -2.26 -0.14
C 0.12 1.48 -1.72
C -1.20 -0.63 3.48
H -1.83 -0.14 4.21
H -2.18 0.43 -0.97
H 1.12 1.43 -2.15

Structure: C=C/C=C(\C(=O)COC)[C@H]1CO1

30
C10H16N2O2
H -0.15 -0.10 -2.46
C 2.72 1.33 0.17
O 0.34 -2.00 0.17
N -2.09 -3.03 0.98
H -2.85 -1.74 2.44
H -3.28 -1.28 0.80
H -0.25 -2.68 0.54
H -2.29 -3.13 -0.01
H 4.02 3.48 -0.40
C -0.75 -0.98 -2.22
H 3.78 1.21 0.37
H 2.73 4.43 -0.83
C -2.48 -1.68 1.42
H 2.28 -0.74 0.52
C 1.88 0.23 0.26
C 0.85 2.71 -0.42
H 0.45 3.68 -0.69
H -2.63 -3.73 1.46
O -1.36 -0.85 -0.94
H -0.63 -0.90 2.25
C 2.22 2.58 -0.18
H -0.12 -1.87 -2.26
H -1.04 1.72 -0.53
C -0.43 -0.83 0.14
C 0.52 0.35 0.02
H -1.56 -1.07 -2.93
C 0.02 1.61 -0.32
N 3.06 3.70 -0.22
C -1.29 -0.71 1.40
H -1.67 0.31 1.48

Structure: CO[C@](O)(CCN)c1ccc(N)cc1

29
C8H17NOS2
H -1.21 0.63 -2.70
C -1.11 0.16 0.73
S 0.33 -1.60 2.69
H -1.44 2.58 -0.41
C 2.59 -0.09 0.34
C -2.95 -0.49 -0.86
N 2.68 -0.86 1.47
H 2.98 -1.81 1.34
H -3.68 -0.40 -0.05
H -2.77 2.15 -1.50
H 3.93 -1.47 -0.67
H 1.60 0.47 2.56
C 3.23 -0.67 -0.89
H -0.30 0.87 0.90
H -2.63 -1.53 -0.91
C 1.86 -0.58 2.60
C -2.27 1.89 -0.57
H 0.12 0.93 -1.56
H 2.38 -0.79 3.53
C -1.77 0.45 -0.62
H 2.44 -1.05 -1.53
C -0.75 0.31 -1.75
H -2.99 2.02 0.25
H 3.75 0.12 -1.43
H -3.45 -0.24 -1.79
H -0.43 -0.72 -1.88
O 2.05 1.00 0.34
S -0.38 -1.51 0.80
H -1.84 0.23 1.54

Structure: CC(=O)NCSSCC(C)(C)C